**Conformers, calculated (isolated molecules, atoms numbered as in the SMILES, hydrogens last, machine-learned potential, ±0.1 kcal/mol)**

O=CC[C@@H](C=O)CCC(=O)O

conformer  shape                                                                                   energy above the lowest (kcal/mol)
1          O1-C2-C3-C4 15°; C2-C3-C4-C5 -52°; C3-C4-C5-O6 150°; C3-C4-C7-C8 -69°; C4-C7-C8-C9 83°  0.00
2          O1-C2-C3-C4 4°; C2-C3-C4-C5 70°; C3-C4-C5-O6 17°; C3-C4-C7-C8 -56°; C4-C7-C8-C9 -176°   0.38
3          O1-C2-C3-C4 -2°; C2-C3-C4-C5 -67°; C3-C4-C5-O6 -17°; C3-C4-C7-C8 50°; C4-C7-C8-C9 62°   0.61
4          O1-C2-C3-C4 -5°; C2-C3-C4-C5 169°; C3-C4-C5-O6 -4°; C3-C4-C7-C8 -43°; C4-C7-C8-C9 -55°  1.14
5          O1-C2-C3-C4 -101°; C2-C3-C4-C5 -73°; C3-C4-C5-O6 3°; C3-C4-C7-C8 57°; C4-C7-C8-C9 173°  1.55

O=CC[C@@H](C=O)CCF

conformer  shape                                                                                    energy above the lowest (kcal/mol)
1          O1-C2-C3-C4 -4°; C2-C3-C4-C5 165°; C3-C4-C5-O6 -14°; C3-C4-C7-C8 -56°; C4-C7-C8-F9 -56°  0.00
2          O1-C2-C3-C4 -15°; C2-C3-C4-C5 167°; C3-C4-C5-O6 128°; C3-C4-C7-C8 -52°; C4-C7-C8-F9 74°  0.11
3          O1-C2-C3-C4 -3°; C2-C3-C4-C5 164°; C3-C4-C5-O6 -2°; C3-C4-C7-C8 153°; C4-C7-C8-F9 64°    0.33
4          O1-C2-C3-C4 0°; C2-C3-C4-C5 67°; C3-C4-C5-O6 102°; C3-C4-C7-C8 172°; C4-C7-C8-F9 -60°    0.44
5          O1-C2-C3-C4 2°; C2-C3-C4-C5 73°; C3-C4-C5-O6 131°; C3-C4-C7-C8 79°; C4-C7-C8-F9 -65°     0.77

O=CC[C@@H](C=O)CCc1ccccc1

conformer  shape                                                                                     energy above the lowest (kcal/mol)
1          O1-C2-C3-C4 9°; C2-C3-C4-C5 73°; C3-C4-C5-O6 7°; C3-C4-C7-C8 89°; C4-C7-C8-C9 -59°        0.00
2          O1-C2-C3-C4 -7°; C2-C3-C4-C5 143°; C3-C4-C5-O6 -2°; C3-C4-C7-C8 61°; C4-C7-C8-C9 178°     0.70
3          O1-C2-C3-C4 -2°; C2-C3-C4-C5 65°; C3-C4-C5-O6 91°; C3-C4-C7-C8 177°; C4-C7-C8-C9 -58°     0.76
4          O1-C2-C3-C4 122°; C2-C3-C4-C5 164°; C3-C4-C5-O6 119°; C3-C4-C7-C8 167°; C4-C7-C8-C9 -58°  0.91
5          O1-C2-C3-C4 -13°; C2-C3-C4-C5 165°; C3-C4-C5-O6 134°; C3-C4-C7-C8 -59°; C4-C7-C8-C9 72°   1.08

O=CC[C@@H](C=O)CS

conformer  shape                                                                                     energy above the lowest (kcal/mol)
1          O1-C2-C3-C4 2°; C2-C3-C4-C5 72°; C3-C4-C5-O6 136°; C3-C4-C7-S8 -56°; C4-C7-S8-H16 -72°    0.00
2          O1-C2-C3-C4 8°; C2-C3-C4-C5 -57°; C3-C4-C5-O6 155°; C3-C4-C7-S8 61°; C4-C7-S8-H16 67°     0.89
3          O1-C2-C3-C4 -3°; C2-C3-C4-C5 164°; C3-C4-C5-O6 2°; C3-C4-C7-S8 173°; C4-C7-S8-H16 82°     1.14
4          O1-C2-C3-C4 4°; C2-C3-C4-C5 -62°; C3-C4-C5-O6 -33°; C3-C4-C7-S8 64°; C4-C7-S8-H16 -177°   1.17
5          O1-C2-C3-C4 116°; C2-C3-C4-C5 165°; C3-C4-C5-O6 117°; C3-C4-C7-S8 168°; C4-C7-S8-H16 71°  1.29

O=CC[C@@H](C=O)Cc1cccs1

conformer  shape                                                                                   energy above the lowest (kcal/mol)
1          O1-C2-C3-C4 -5°; C2-C3-C4-C5 168°; C3-C4-C5-O6 -5°; C3-C4-C7-C8 -54°; C4-C7-C8-C9 -73°  0.00
2          O1-C2-C3-C4 5°; C2-C3-C4-C5 68°; C3-C4-C5-O6 18°; C3-C4-C7-C8 65°; C4-C7-C8-C9 70°      0.36
3          O1-C2-C3-C4 -2°; C2-C3-C4-C5 64°; C3-C4-C5-O6 42°; C3-C4-C7-C8 -179°; C4-C7-C8-C9 102°  0.56
4          O1-C2-C3-C4 13°; C2-C3-C4-C5 70°; C3-C4-C5-O6 5°; C3-C4-C7-C8 -54°; C4-C7-C8-C9 -73°    0.63
5          O1-C2-C3-C4 -4°; C2-C3-C4-C5 162°; C3-C4-C5-O6 -3°; C3-C4-C7-C8 173°; C4-C7-C8-C9 113°  0.63

O=CC[C@@H](CB(O)O)C(F)F

conformer  shape                                                                                                                 energy above the lowest (kcal/mol)
1          O1-C2-C3-C4 4°; C2-C3-C4-C5 70°; C3-C4-C5-B6 -125°; C4-C5-B6-O7 51°; C5-B6-O7-H18 3°; hydrogen bond O7-H···O1 1.94 Å  0.00
2          O1-C2-C3-C4 7°; C2-C3-C4-C5 70°; C3-C4-C5-B6 61°; C4-C5-B6-O7 120°; C5-B6-O7-H18 -6°                                  1.47
3          O1-C2-C3-C4 84°; C2-C3-C4-C5 -50°; C3-C4-C5-B6 -59°; C4-C5-B6-O7 156°; C5-B6-O7-H18 -8°                               2.37